Reaction enthalpies from bond strengths, calculated (isolated molecules, 298.15 K, bond dissociation enthalpies in kJ/mol, ±3 kJ/mol)

C#Cc1ccc2c(S(C)(=O)=O)c[nH]c2c1 + S -> C#CS + CS(=O)(=O)c1c[nH]c2ccccc12; broken C-C in C#Cc1ccc2c(S(C)(=O)=O)c[nH]c2c1 586.5, S-H in S 380.5; formed C-S in C#CS 449.8, C-H in CS(=O)(=O)c1c[nH]c2ccccc12 473.6; ΔH 967.0 - 923.4 = 43.6 kJ/mol